## Computed isomers (gas phase, 298.15 K, machine-learned potential, ±0.01 eV)

### C8H13NO2

isomer: relative enthalpy (eV)
- CN(/C=C/C1CC1)CC(=O)O: 0.000
- CN(/C=C\C1CC1)CC(=O)O: 0.120

### C16H23N3O2S

- CCO[C@@H]1C[C@@H](Nc2nc(C#N)c(C)s2)C[C@@H]2CCOC[C@H]21: 0.000
- CCO[C@@H]1C[C@@H](Nc2nc(C#N)c(C)s2)C[C@H]2CCOC[C@@H]21: 0.014
- CCO[C@@H]1C[C@@H](Nc2nc(C#N)c(C)s2)C[C@@H]2CCOC[C@@H]21: 0.143
- CCO[C@@H]1C[C@@H](Nc2nc(C#N)c(C)s2)C[C@H]2CCOC[C@H]21: 0.271

### C12H15NO

- C/N=C(/COc1ccccc1)C1CC1: 0.000
- C/N=C(\COc1ccccc1)C1CC1: 0.012